Reaction enthalpies from bond strengths, calculated (gas phase, 298.15 K, bond dissociation enthalpies in kcal/mol, machine-learned potential, ±0.5 kcal/mol)

COC(=N)CSC + chloromethane (CCl) → methane (C) + COC(=N)C(Cl)SC
Broken: H-C in COC(=N)CSC 88.0, C-Cl in chloromethane (CCl) 83.6
Formed: H-C in methane (C) 104.7, C-Cl in COC(=N)C(Cl)SC 68.8
ΔH = 171.6 - 173.5 = -1.9 kcal/mol

Cc1nscc1C(C)C + chloromethane (CCl) → isobutane (CC(C)C) + Cc1nscc1Cl
Broken: C-C in Cc1nscc1C(C)C 103.8, C-Cl in chloromethane (CCl) 83.6
Formed: C-C in isobutane (CC(C)C) 88.2, C-Cl in Cc1nscc1Cl 98.4
ΔH = 187.4 - 186.6 = 0.8 kcal/mol

CC(C)C#[N+][O-] + chlorine (ClCl) → CC(C)(Cl)C#[N+][O-] + hydrogen chloride (Cl)
Broken: C-H in CC(C)C#[N+][O-] 84.9, Cl-Cl in chlorine (ClCl) 57.8
Formed: C-Cl in CC(C)(Cl)C#[N+][O-] 67.3, H-Cl in hydrogen chloride (Cl) 103.0
ΔH = 142.7 - 170.3 = -27.6 kcal/mol